Heats of reaction (calculated, isolated molecules, 298.15 K, ±2 kJ/mol)

| reaction | heat of reaction (kJ/mol) |
| --- | --- |
| NNC1(S)CS(=O)C1F + water (O) = NNC1(S)CSC1F + hydrogen peroxide (OO) | 213.0 |
| NNC1(S)C(F)SC1Cl + hydrogen chloride (Cl) = NNC1(S)CSC1F + chlorine (ClCl) | 114.8 |
| ClC1C=COC1 + hydrogen chloride (Cl) = ClC1COC(Cl)C1 | -57.4 |
| OC1CC(Cl)CO1 + hydrogen chloride (Cl) = ClC1COC(Cl)C1 + water (O) | 1.5 |
| NCCCCC(=O)O + water (O) = NCCCCC=O + hydrogen peroxide (OO) | 371.2 |
| CCCC=O + ethylamine (CCN) = NCCCCC=O + methane (C) | -12.5 |
| NCC1CC=CCC1C1CC1 = NCC=CC1CC1 + 1,3-butadiene (C=CC=C) | 164.9 |
| NCCC(Br)C1CC1 = NCC=CC1CC1 + hydrogen bromide (Br) | 80.3 |
| O=[N+]([O-])CC=CC(F)Cl + hydrogen chloride (Cl) = O=[N+]([O-])CC=CCF + chlorine (ClCl) | 124.7 |
| C=CCF + CC[N+](=O)[O-] = O=[N+]([O-])CC=CCF + methane (C) | -11.9 |
| CS(=O)(=O)CCC(Cl)Br + hydrogen chloride (Cl) = CS(=O)(=O)CCCBr + chlorine (ClCl) | 109.9 |
| bromoethane (CCBr) + CCS(C)(=O)=O = CS(=O)(=O)CCCBr + methane (C) | -10.4 |
| N#CC1OCCN(F)C1Cl + hydrogen chloride (Cl) = N#CC1CN(F)CCO1 + chlorine (ClCl) | 107.8 |
| NC(=O)C1CN(F)CCO1 = N#CC1CN(F)CCO1 + water (O) | 101.7 |
| Cc1ccc(CCl)s1 + hydrogen chloride (Cl) = Cc1ccc(C)s1 + chlorine (ClCl) | 112.0 |
| Cc1cc(Cl)c(C)s1 + hydrogen chloride (Cl) = Cc1ccc(C)s1 + chlorine (ClCl) | 120.5 |